# Electron affinities of radicals, calculated (isolated molecules, 298.15 K, ±0.02 eV)

| radical | anion | electron affinity (eV) |
| --- | --- | --- |
| CC[N]C(=O)NCS(C)(=O)=O | CC[N-]C(=O)NCS(C)(=O)=O | 3.122 |
| CCNC(=O)[N]CS(C)(=O)=O | CCNC(=O)[N-]CS(C)(=O)=O | 3.281 |
| CCNC(=O)N[CH]S(C)(=O)=O | CCNC(=O)N[CH-]S(C)(=O)=O | 2.268 |
| [CH2]S(=O)(=O)CNC(=O)NCC | [CH2-]S(=O)(=O)CNC(=O)NCC | 2.685 |